Reaction energies (calculated, isolated molecules, 298.15 K, ±3 kJ/mol):

reaction,type,heat of reaction (kJ/mol),Gibbs energy of reaction (kJ/mol)
CC1CN(F)CC(Cl)O1 + hydrogen chloride (Cl) → CC1CN(F)CCO1 + chlorine (ClCl),reverse of the chlorination of a saturated carbon,130,127
CC1CN(N)CC(Cl)O1 + hydrogen chloride (Cl) → CC1CN(N)CCO1 + chlorine (ClCl),reverse of the chlorination of a saturated carbon,124,121
SN1CCOC(CCl)C1 + hydrogen chloride (Cl) → CC1CN(S)CCO1 + chlorine (ClCl),reverse of the chlorination of a saturated carbon,102,100
CC1CNCC(Cl)O1 + hydrogen chloride (Cl) → CC1CNCCO1 + chlorine (ClCl),reverse of the chlorination of a saturated carbon,144,142
CC(Cl)C1CN(C)CCO1 + hydrogen chloride (Cl) → CCC1CN(C)CCO1 + chlorine (ClCl),reverse of the chlorination of a saturated carbon,126,122
ethane (CC) + CC1CN(S)CCO1 → CCC1CN(S)CCO1 + methane (C),reverse of the exchange of groups with methane,-11,-8
CC(Cl)C1CNCCO1 + hydrogen chloride (Cl) → CCC1CNCCO1 + chlorine (ClCl),reverse of the chlorination of a saturated carbon,129,126
CCN1CCOC(C)(Cl)C1 + hydrogen chloride (Cl) → CCN1CCOC(C)C1 + chlorine (ClCl),reverse of the chlorination of a saturated carbon,142,139